# Geometry, calculated (isolated molecules, Å, at the energy minimum)

18
C5H7NO4S
C -1.169 -0.821 -1.311
S 0.321 -1.645 0.838
C -0.668 1.402 -1.587
N 1.510 0.685 -0.695
H 1.078 -1.601 3.066
H -2.110 -1.352 -1.224
H -0.439 -1.427 -1.847
O -1.407 0.380 -2.060
H -0.385 -0.618 2.903
C 0.570 -0.868 2.445
C -0.630 -0.352 0.040
H -1.468 -0.077 0.683
O -0.648 2.492 -2.067
C 0.086 0.948 -0.332
O 2.357 0.989 0.125
H 1.198 0.014 2.352
O 1.709 0.140 -1.769
H 0.095 1.709 0.438
SMILES: CS[C@@H]1COC(=O)[C@@H]1[N+](=O)[O-]